Relaxed molecules, computed positions (Å). Atoms in no particular order

{"atoms": ["H", "B", "H", "H", "C", "C", "H", "C", "H", "H", "C", "H", "H", "H", "H", "C", "C", "C", "H", "H", "O", "C", "C", "H"],
 "positions": [[-0.47, 0.47, 2.75], [-0.01, 0.29, 1.66], [3.28, 0.16, -2.26], [0.07, 1.2, -0.38], [1.45, -2.12, -0.73], [2.67, -0.51, -1.68], [0.7, -1.76, 1.93], [-1.67, 2.15, 0.57], [0.92, -3.03, -0.55], [-2.09, 2.18, 1.57], [-0.62, 1.02, 0.45], [-2.41, 1.67, -1.43], [2.26, -2.31, -2.83], [-1.37, 3.15, 0.27], [1.92, -0.56, 2.18], [2.15, -1.74, -1.92], [1.09, -0.83, 1.51], [-2.58, 1.37, -0.4], [-2.25, -0.47, 0.73], [-3.65, 1.36, -0.21], [2.35, -0.1, -0.42], [-1.79, 0.09, -0.08], [1.6, -1.09, 0.15], [-1.54, -0.59, -0.89]]}

Bonds of each atom but hydrogen, with their lengths:
B2: H1 1.20, C11 1.54, C17 1.58
C5: H9 1.07, C16 1.43, C23 1.36
C6: H3 1.08, C16 1.36, O21 1.36
C8: H10 1.09, C11 1.55, H14 1.09, C18 1.54
C11: B2 1.54, H4 1.09, C8 1.55, C22 1.59
C16: C5 1.43, C6 1.36, H13 1.08
C17: B2 1.58, H7 1.09, H15 1.10, C23 1.48
C18: C8 1.54, H12 1.09, H20 1.09, C22 1.54
O21: C6 1.36, C23 1.37
C22: C11 1.59, C18 1.54, H19 1.09, H24 1.09
C23: C5 1.36, C17 1.48, O21 1.37

Aromatic bonds: C5:C16, C5:C23, C6:C16, C6:O21, O21:C23

SMILES: B(Cc1ccco1)C1CCC1

Atoms in the order of the SMILES: B2, C17, C23, C5, C16, C6, O21, C11, C8, C18, C22


{"atoms": ["H", "H", "C", "H", "F", "H", "H", "H", "C", "O", "F", "C", "H", "Br", "H", "C", "H", "C"],
 "positions": [[0.3, -0.64, 1.19], [2.89, 1.25, 0.33], [-0.57, -0.8, 0.56], [1.21, 2.8, 0.04], [0.32, -2.88, -0.01], [-1.01, -2.74, 1.47], [0.73, 1.56, 1.2], [0.45, -0.67, -1.27], [-0.8, -2.3, 0.5], [2.14, 0.96, -0.2], [-1.82, -2.6, -0.34], [-0.4, -0.16, -0.8], [-1.28, -0.37, -1.4], [-2.07, -0.03, 1.55], [-1.03, 1.87, -0.44], [1.0, 1.73, 0.15], [0.09, 1.67, -1.78], [-0.14, 1.34, -0.76]]}

Bonds of each atom but hydrogen, with their lengths:
C3: H1 1.09, C9 1.52, C12 1.51, Br14 1.96
F5: C9 1.36
C9: C3 1.52, F5 1.36, H6 1.09, F11 1.35
O10: H2 0.96, C16 1.42
F11: C9 1.35
C12: C3 1.51, H8 1.10, H13 1.09, C18 1.52
Br14: C3 1.96
C16: H4 1.10, H7 1.10, O10 1.42, C18 1.51
C18: C12 1.52, H15 1.08, C16 1.51, H17 1.10

C3 [C@@H]: H1, Br14, C9 clockwise seen from C12

SMILES: OCCC[C@@H](Br)C(F)F

Atoms in the order of the SMILES: O10, C16, C18, C12, C3, Br14, C9, F5, F11


{"atoms": ["H", "H", "H", "C", "C", "H", "N", "C", "C", "H", "H", "H", "C", "H", "C", "H", "H", "H", "H", "C", "H", "C", "C", "C", "C", "C", "H", "H", "H", "H"],
 "positions": [[0.33, 1.66, -0.63], [-0.22, 0.8, 1.55], [-3.26, 0.76, -4.52], [-1.26, -1.13, -1.67], [-0.31, 1.01, -1.22], [-1.38, -2.18, -1.43], [-2.43, 1.26, -4.24], [-0.43, -0.34, -0.88], [-0.98, 1.54, -2.31], [0.2, -0.03, 4.49], [3.19, -0.69, 2.01], [-2.62, 2.25, -4.18], [-1.8, 0.74, -3.1], [2.13, -0.04, -0.51], [0.29, -0.91, 0.31], [-2.57, -1.25, -3.37], [-0.86, 2.59, -2.56], [1.09, -1.64, 2.8], [2.31, -1.7, 0.03], [2.26, -0.25, 1.66], [1.04, 1.29, 3.67], [-1.94, -0.61, -2.76], [1.07, 0.22, 3.87], [-0.11, -0.28, 1.66], [1.07, -0.57, 2.58], [1.84, -0.74, 0.27], [0.06, -1.97, 0.36], [1.96, 0.02, 4.46], [-1.06, -0.67, 2.03], [2.4, 0.84, 1.65]]}

Bonds of each atom but hydrogen, with their lengths:
C4: H6 1.08, C8 1.39, C22 1.39
C5: H1 1.09, C8 1.40, C9 1.38
N7: H3 1.01, H12 1.01, C13 1.40
C8: C4 1.39, C5 1.40, C15 1.50
C9: C5 1.38, C13 1.39, H17 1.09
C13: N7 1.40, C9 1.39, C22 1.40
C15: C8 1.50, C24 1.54, C26 1.56, H27 1.09
C20: H11 1.09, C25 1.54, C26 1.53, H30 1.10
C22: C4 1.39, C13 1.40, H16 1.09
C23: H10 1.10, H21 1.09, C25 1.51, H28 1.09
C24: H2 1.09, C15 1.54, C25 1.52, H29 1.09
C25: H18 1.09, C20 1.54, C23 1.51, C24 1.52
C26: H14 1.09, C15 1.56, H19 1.10, C20 1.53

Aromatic bonds: C4:C8, C4:C22, C5:C8, C5:C9, C9:C13, C13:C22

C15 [C@H]: H27, C8, C24 anticlockwise seen from C26

SMILES: C[C@@H]1CC[C@H](c2ccc(N)cc2)C1

Atoms in the order of the SMILES: C23, C25, C20, C26, C15, C8, C4, C22, C13, N7, C9, C5, C24


{"atoms": ["C", "C", "C", "C", "H", "H", "H", "C", "H", "F", "C", "H", "H", "H", "C", "H", "O", "F"],
 "positions": [[-1.43, -3.44, 0.54], [-0.62, -1.11, -0.11], [-0.32, 0.13, 0.31], [1.93, 3.05, -0.72], [-1.82, -4.04, 1.35], [1.1, 0.57, -1.27], [2.33, 2.56, -1.61], [-1.57, -1.98, 0.59], [0.52, 2.67, 0.9], [2.98, 3.37, 0.09], [0.95, 2.22, 0.02], [-0.61, -3.87, -0.03], [-0.16, -1.52, -1.0], [-0.8, 0.53, 1.2], [0.63, 0.98, -0.38], [-2.08, -1.56, 1.45], [-2.42, -2.78, -0.25], [1.37, 4.23, -1.09]]}

Bonds of each atom but hydrogen, with their lengths:
C1: H5 1.08, C8 1.47, H12 1.09, O17 1.43
C2: C3 1.34, C8 1.47, H13 1.08
C3: C2 1.34, H14 1.09, C15 1.45
C4: H7 1.09, F10 1.36, C11 1.48, F18 1.36
C8: C1 1.47, C2 1.47, H16 1.08, O17 1.44
F10: C4 1.36
C11: C4 1.48, H9 1.08, C15 1.34
C15: C3 1.45, H6 1.09, C11 1.34
O17: C1 1.43, C8 1.44
F18: C4 1.36

Double bonds: C2=C3, C11=C15

C11=C15 E: C4 and C3 on opposite sides
C3=C2 E: C15 and C8 on opposite sides

SMILES: FC(F)/C=C/C=C/[C@@H]1CO1

Atoms in the order of the SMILES: F18, C4, F10, C11, C15, C3, C2, C8, C1, O17